Computed dissociation curves of O=C=C/C=C/Br and acetamide, CC(N)=O, C···O (gas phase, molecules kept rigid in the shapes that they have in contact, zero with the same shapes far apart, ±0.004 eV):

distance (Å)	energy (eV)
2.80	-0.195
3.00	-0.286
3.20	-0.308
3.40	-0.295
3.60	-0.267
3.90	-0.217
4.20	-0.171
4.70	-0.111
5.20	-0.072
6.20	-0.033
7.20	-0.017
9.20	-0.007